## Conformers, computed (gas phase, atoms numbered as in the SMILES, hydrogens last, ±0.1 kcal/mol)

### C=C[C@@H](C[C@H](C=C)P(C)C)C(N)=O

conformer: shape | ΔE (kcal/mol)
1: C1-C2-C3-C4 121°; C2-C3-C4-C5 -65°; C3-C4-C5-C6 -61°; C4-C5-C6-C7 133°; C4-C5-P8-C9 -177° | 0.00
2: C1-C2-C3-C4 112°; C2-C3-C4-C5 176°; C3-C4-C5-C6 -177°; C4-C5-C6-C7 -20°; C4-C5-P8-C9 67° | 0.32
3: C1-C2-C3-C4 119°; C2-C3-C4-C5 67°; C3-C4-C5-C6 -78°; C4-C5-C6-C7 136°; C4-C5-P8-C9 -67° | 1.29
4: C1-C2-C3-C4 119°; C2-C3-C4-C5 -162°; C3-C4-C5-C6 -59°; C4-C5-C6-C7 126°; C4-C5-P8-C9 -165° | 1.55
5: C1-C2-C3-C4 3°; C2-C3-C4-C5 179°; C3-C4-C5-C6 -180°; C4-C5-C6-C7 128°; C4-C5-P8-C9 74° | 1.66

### CC(=O)Nc1cccc2c1NCC2

1: C1-C2-N4-C5 175°; C2-N4-C5-C6 -136°; hydrogen bond N11-H···O3 1.96 Å | 0.00
2: C1-C2-N4-C5 6°; C2-N4-C5-C6 105° | 2.86
3: C1-C2-N4-C5 -179°; C2-N4-C5-C6 9° | 2.96
4: C1-C2-N4-C5 2°; C2-N4-C5-C6 57° | 3.63
5: C1-C2-N4-C5 3°; C2-N4-C5-C6 -45° | 5.39

### C=CC/C=C/C(=O)OCCC#N

1: C1-C2-C3-C4 116°; C2-C3-C4-C5 -9°; C4-C5-C6-O7 1°; C5-C6-O8-C9 179°; C6-O8-C9-C10 79° | 0.00
2: C1-C2-C3-C4 115°; C2-C3-C4-C5 119°; C4-C5-C6-O7 1°; C5-C6-O8-C9 -180°; C6-O8-C9-C10 78° | 0.13
3: C1-C2-C3-C4 115°; C2-C3-C4-C5 115°; C4-C5-C6-O7 -2°; C5-C6-O8-C9 -180°; C6-O8-C9-C10 -79° | 0.16
4: C1-C2-C3-C4 -10°; C2-C3-C4-C5 117°; C4-C5-C6-O7 -1°; C5-C6-O8-C9 -179°; C6-O8-C9-C10 -79° | 0.19
5: C1-C2-C3-C4 118°; C2-C3-C4-C5 116°; C4-C5-C6-O7 0°; C5-C6-O8-C9 -179°; C6-O8-C9-C10 -80° | 0.25

### CC(C)(C)[C@@H]1COC(=O)[C@H]1C1CCC1

1: C1-C2-C5-C6 58°; C8-C10-C11-C12 -171° | 0.00
2: C1-C2-C5-C6 -63°; C8-C10-C11-C12 -58° | 0.06
3: C1-C2-C5-C6 -63°; C8-C10-C11-C12 -71° | 0.45
4: C1-C2-C5-C6 -58°; C8-C10-C11-C12 46° | 1.05

### CN(C)[C@@H]1C[C@H](SCC(=O)c2ncccn2)N(C(F)(F)F)C1

1: C1-N2-C4-C5 -79°; C5-C6-S7-C8 -52°; C6-S7-C8-C9 -49°; S7-C8-C9-O10 117°; C8-C9-C11-N12 159° | 0.00
2: C1-N2-C4-C5 -74°; C5-C6-S7-C8 -163°; C6-S7-C8-C9 77°; S7-C8-C9-O10 47°; C8-C9-C11-N12 166° | 1.25
3: C1-N2-C4-C5 176°; C5-C6-S7-C8 121°; C6-S7-C8-C9 -66°; S7-C8-C9-O10 102°; C8-C9-C11-N12 150° | 1.57
4: C1-N2-C4-C5 68°; C5-C6-S7-C8 -162°; C6-S7-C8-C9 77°; S7-C8-C9-O10 47°; C8-C9-C11-N12 166° | 1.90
5: C1-N2-C4-C5 177°; C5-C6-S7-C8 -71°; C6-S7-C8-C9 -80°; S7-C8-C9-O10 -58°; C8-C9-C11-N12 15° | 2.79

### CC(=O)C[C@@H](N=O)[C@H]1CO1

1: C1-C2-C4-C5 -157°; C2-C4-C5-N6 74°; C4-C5-N6-O7 -9°; C4-C5-C8-C9 -26° | 0.00
2: C1-C2-C4-C5 149°; C2-C4-C5-N6 166°; C4-C5-N6-O7 -3°; C4-C5-C8-C9 -53° | 0.76
3: C1-C2-C4-C5 170°; C2-C4-C5-N6 173°; C4-C5-N6-O7 -87°; C4-C5-C8-C9 -122° | 0.87
4: C1-C2-C4-C5 176°; C2-C4-C5-N6 168°; C4-C5-N6-O7 -109°; C4-C5-C8-C9 101° | 1.02
5: C1-C2-C4-C5 165°; C2-C4-C5-N6 159°; C4-C5-N6-O7 -6°; C4-C5-C8-C9 90° | 1.24